**Tautomeric equilibria, calculated (isolated molecules, 298.15 K, machine-learned potential, ±0.4 kcal/mol)**

tautomer A,tautomer B,ΔH (A to B) (kcal/mol),ΔG (A to B) (kcal/mol),B at equilibrium (%)
CSc1cnc(=S)[nH]c1,CSc1cnc(S)nc1,-6.9,-6.6,>99